# Interaction energies, calculated (isolated molecules, molecules kept rigid in the shapes that they have in contact, zero with the same shapes far apart, ±0.1 kcal/mol)

## Cl[C@@H]1CO1 and COC=O (methyl formate), Cl···C

distance (Å),energy (kcal/mol)
3.31,-2.6
3.51,-4.3
3.71,-4.7
3.91,-4.5
4.11,-4.0
4.41,-3.2
4.71,-2.4
5.21,-1.6
5.71,-1.0
6.71,-0.5
7.71,-0.3
9.71,-0.1

## Fn1cccc1 and Clc1ccccc1 (chlorobenzene), C···Cl

distance (Å),energy (kcal/mol)
3.27,-2.0
3.47,-3.6
3.67,-4.0
3.87,-3.8
4.07,-3.4
4.37,-2.6
4.67,-2.0
5.17,-1.2
5.67,-0.7
6.67,-0.3
7.67,-0.1
9.67,0.0

## COC1CCC1 and CC(=O)O (acetic acid), O···H

distance (Å),energy (kcal/mol)
1.33,-2.6
1.53,-9.5
1.73,-11.0
1.93,-10.2
2.13,-8.7
2.43,-6.4
2.73,-4.6
3.23,-2.6
3.73,-1.6
4.73,-0.6
5.73,-0.3
7.73,-0.1

## C[S@@](=O)CF and Fc1ccccc1 (fluorobenzene), S···C

distance (Å),energy (kcal/mol)
2.99,-2.2
3.19,-4.3
3.39,-4.7
3.59,-4.5
3.79,-3.9
4.09,-3.0
4.39,-2.3
4.89,-1.4
5.39,-0.8
6.39,-0.4
7.39,-0.2
9.39,-0.1